## Computed reaction energies (isolated molecules, 298.15 K, ±0.5 to 1.2 kcal/mol)

| reaction | type | ΔH (kcal/mol) | ΔG (kcal/mol) |
| --- | --- | --- | --- |
| CC(=O)OCC(C)C(F)(F)F + methane, C → ethane, CC + CC(COC=O)C(F)(F)F | exchange of groups with methane | 10.2 | 9.5 |
| CC(=O)OCC(C)C(F)(F)F + water, O → acetic acid, CC(=O)O + CC(CO)C(F)(F)F | hydrolysis of the C(=O)-O bond | 3.4 | 1.8 |
| C=CC1CCCCC1CN + methane, C → ethylene, C=C + CC1CCCCC1CN | exchange of groups with methane | 6.0 | 5.2 |
| C=CC1CCCCC1CN + hydrogen bromide, Br → CC(Br)C1CCCCC1CN | addition of hydrogen bromide to the C=C bond | -19.4 | -8.2 |
| CC(C)(C)C[SiH3] + chlorine, ClCl → CC(C)(C)C([SiH3])Cl + hydrogen chloride, Cl | chlorination of a saturated carbon | -28.0 | -27.2 |
| CC(C)(C)C[SiH3] + chlorine, ClCl → CC(C)(C[SiH3])CCl + hydrogen chloride, Cl | chlorination of a saturated carbon | -29.0 | -28.3 |
| COC(=O)CC(=O)CC(O)CN + hydrogen cyanide, C#N → COC(=O)CC(O)(C#N)CC(O)CN | addition of hydrogen cyanide to the carbonyl group | -13.5 | -2.1 |
| COC(=O)CC(=O)CC(O)CN + methane, C → CCC(O)CN + COC(=O)CC=O | exchange of groups with methane | 11.6 | 7.9 |
| COC(=O)C1C2CCCC21 + hydrogen, [H][H] → COC(=O)CC1CCCC1 | opening of the three-membered ring with hydrogen | -29.9 | -22.7 |
| COC(=O)C1C2CCCC21 + hydrogen, [H][H] → methoxycarbonylcyclohexane, COC(=O)C1CCCCC1 | opening of the three-membered ring with hydrogen | -35.2 | -26.7 |
| COC=CC1CC1P(C)C + chlorine, ClCl → COC=CC1CC1P(C)CCl + hydrogen chloride, Cl | chlorination of a saturated carbon | -27.2 | -26.5 |
| COC=CC1CC1P(C)C + hydrogen bromide, Br → COCC(Br)C1CC1P(C)C | addition of hydrogen bromide to the C=C bond | -15.1 | -4.6 |
| Nc1ccncc1-c1ccccc1 + chlorine, ClCl → Nc1ccncc1-c1cccc(Cl)c1 + hydrogen chloride, Cl | chlorination of the aromatic ring | -29.3 | -28.7 |
| Nc1ccncc1-c1ccccc1 + nitric acid, O[N+](=O)[O-] → Nc1ccnc([N+](=O)[O-])c1-c1ccccc1 + water, O | nitration of the aromatic ring with nitric acid | -27.5 | -26.3 |
| OC(c1ncco1)C1NCCCC1Sc1cnc2cnncc2n1 → C(=C1NCCCC1Sc1cnc2cnncc2n1)c1ncco1 + water, O | loss of water | -2.0 | -14.0 |
| OC(c1ncco1)C1NCCCC1Sc1cnc2cnncc2n1 + chlorine, ClCl → OC(c1ncco1)C1NCCCC1(Cl)Sc1cnc2cnncc2n1 + hydrogen chloride, Cl | chlorination of a saturated carbon | -24.9 | -23.9 |
| CC(=O)CC=CN + water, O → CC(=O)CCC(N)O | addition of water to the C=C bond | -10.2 | 1.4 |
| CC(=O)CC=CN + chlorine, ClCl → NC=CCC(=O)CCl + hydrogen chloride, Cl | chlorination of a saturated carbon | -24.7 | -24.1 |
| ONC1CCCC1O + chlorine, ClCl → ONC1C(O)CCC1Cl + hydrogen chloride, Cl | chlorination of a saturated carbon | -31.4 | -31.2 |
| ONC1CCCC1O → ONC1=CCCC1 + water, O | loss of water | 8.2 | -3.5 |
| O=C(O)c1cccc(CCC(F)(F)F)c1 + chlorine, ClCl → O=C(O)c1cccc(CC(Cl)C(F)(F)F)c1 + hydrogen chloride, Cl | chlorination of a saturated carbon | -25.3 | -24.3 |
| O=C(O)c1cccc(CCC(F)(F)F)c1 + chlorine, ClCl → O=C(O)c1cc(Cl)cc(CCC(F)(F)F)c1 + hydrogen chloride, Cl | chlorination of the aromatic ring | -28.6 | -28.1 |